Bonds broken and formed, computed (gas phase, 298.15 K, bond dissociation enthalpies in kcal/mol, ±0.6 kcal/mol):

C=Cc1cccc(C(=O)CCl)c1 + N -> NCl + C=Cc1cccc(C(C)=O)c1: ΔH 24.9 kcal/mol
  broken: Cl-C in C=Cc1cccc(C(=O)CCl)c1 75.6, N-H in N 107.2
  formed: Cl-N in NCl 61.3, C-H in C=Cc1cccc(C(C)=O)c1 96.6

C=Cc1cccc(C(=O)CF)c1 + Cl -> C=Cc1cccc(Cl)c1 + O=CCF: ΔH 13.7 kcal/mol
  broken: C-C in C=Cc1cccc(C(=O)CF)c1 97.6, Cl-H in Cl 103.0
  formed: C-Cl in C=Cc1cccc(Cl)c1 96.9, C-H in O=CCF 90.0

C=Cc1cccc(C(=O)CS)c1 + Cl -> C=Cc1ccc(Cl)c(C(=O)CS)c1 + [H][H]: ΔH 18.5 kcal/mol
  broken: C-H in C=Cc1cccc(C(=O)CS)c1 111.9, Cl-H in Cl 103.0
  formed: C-Cl in C=Cc1ccc(Cl)c(C(=O)CS)c1 92.3, H-H in [H][H] 104.1